Tautomers (computed, gas phase, 298.15 K, ±0.016 eV)

tautomer A         tautomer B         ΔH (A to B) (eV)  ΔG (A to B) (eV)  B at equilibrium (%)
[O-][N+](O)=C1CS1  O=[N+]([O-])C1CS1  -1.102            -1.068            >99
C=C(O)C1CSCS1      CC(=O)C1CSCS1      -0.443            -0.479            >99
CC(O)=C1CSCS1      CC(=O)C1CSCS1      -0.321            -0.321            >99
C=C(O)OC1CSCS1     CC(=O)OC1CSCS1     -1.154            -1.177            >99